## Conformers, calculated (isolated molecules, atoms numbered as in the SMILES, hydrogens last, machine-learned potential, ±0.4 kJ/mol)

### CP(C)[C@H](c1nn[nH]n1)[C@H](n1cnc(C(F)(F)F)n1)C(F)(F)F

conformer: shape, ΔE (kJ/mol)
1: C1-P2-C4-C5 58°; P2-C4-C5-N6 96°; P2-C4-C10-N11 -38°; C4-C10-N11-C12 -62°; N13-C14-C15-F16 -64°, 0.0
2: C1-P2-C4-C5 46°; P2-C4-C5-N6 -80°; P2-C4-C10-N11 -45°; C4-C10-N11-C12 126°; N13-C14-C15-F16 -52°, 2.2
3: C1-P2-C4-C5 -51°; P2-C4-C5-N6 112°; P2-C4-C10-N11 -58°; C4-C10-N11-C12 -67°; N13-C14-C15-F16 -173°, 6.7
4: C1-P2-C4-C5 -142°; P2-C4-C5-N6 124°; P2-C4-C10-N11 68°; C4-C10-N11-C12 -63°; N13-C14-C15-F16 -52°, 6.8
5: C1-P2-C4-C5 -168°; P2-C4-C5-N6 -66°; P2-C4-C10-N11 -61°; C4-C10-N11-C12 -60°; N13-C14-C15-F16 -177°, 8.2

### CP(C)[C@]1(Br)Cc2cnnnc2C[C@@H](CCO)C1

1: C1-P2-C4-Br5 -54°; C13-C14-C15-C16 180°; C14-C15-C16-O17 50°; C15-C16-O17-H35 168°, 0.0
2: C1-P2-C4-Br5 -51°; C13-C14-C15-C16 -70°; C14-C15-C16-O17 -179°; C15-C16-O17-H35 64°, 7.8
3: C1-P2-C4-Br5 46°; C13-C14-C15-C16 -173°; C14-C15-C16-O17 53°; C15-C16-O17-H35 174°, 7.8
4: C1-P2-C4-Br5 -47°; C13-C14-C15-C16 -159°; C14-C15-C16-O17 -70°; C15-C16-O17-H35 179°, 9.5
5: C1-P2-C4-Br5 -47°; C13-C14-C15-C16 -55°; C14-C15-C16-O17 -55°; C15-C16-O17-H35 -177°, 10.0

### CP(C)[C@]1(/C(=N\O)C(=O)Oc2csc3c2CCN3)CCCOC1

1: C1-P2-C4-C5 -141°; P2-C4-C5-N6 -58°; C5-N6-O7-H30 177°; C4-C5-C8-O9 -60°; C5-C8-O10-C11 -179°; P2 on C4 equatorial; C5 on C4 axial, 0.0
2: C1-P2-C4-C5 -93°; P2-C4-C5-N6 -81°; C5-N6-O7-H30 179°; C4-C5-C8-O9 -49°; C5-C8-O10-C11 175°; P2 on C4 axial; C5 on C4 equatorial, 7.7
3: C1-P2-C4-C5 -156°; P2-C4-C5-N6 97°; C5-N6-O7-H30 176°; C4-C5-C8-O9 -108°; C5-C8-O10-C11 -173°; P2 on C4 equatorial; C5 on C4 axial, 9.9
4: C1-P2-C4-C5 147°; P2-C4-C5-N6 -96°; C5-N6-O7-H30 -179°; C4-C5-C8-O9 122°; C5-C8-O10-C11 174°; P2 on C4 equatorial; C5 on C4 axial, 10.7

### CP(C)[C@]1(C(=O)NC2CCCCC2)CCC[C@H](Cl)C1

1: C1-P2-C4-C5 -73°; P2-C4-C5-O6 -93°; C4-C5-N7-C8 -180°; C5-N7-C8-C9 -80°; P2 on C4 axial; C5 on C4 equatorial; Cl18 on C17 axial; N7 on C8 equatorial, 0.0
2: C1-P2-C4-C5 -72°; P2-C4-C5-O6 -94°; C4-C5-N7-C8 -179°; C5-N7-C8-C9 -159°; P2 on C4 axial; C5 on C4 equatorial; Cl18 on C17 axial; N7 on C8 equatorial, 0.0
3: C1-P2-C4-C5 45°; P2-C4-C5-O6 84°; C4-C5-N7-C8 178°; C5-N7-C8-C9 -80°, 2.3
4: C1-P2-C4-C5 45°; P2-C4-C5-O6 -119°; C4-C5-N7-C8 -174°; C5-N7-C8-C9 153°; P2 on C4 axial; C5 on C4 equatorial; Cl18 on C17 axial; N7 on C8 equatorial, 5.7
5: C1-P2-C4-C5 53°; P2-C4-C5-O6 -87°; C4-C5-N7-C8 -176°; C5-N7-C8-C9 -159°, 19.0